# Proton affinities, calculated (isolated molecules, 298.15 K, ±2 kJ/mol)

## OCCc1cc(-c2ccc(Cl)cc2)[nH]n1

{"ion_formed": "OCCc1cc(-c2ccc(Cl)cc2)[nH][nH+]1", "atom": "N", "proton_affinity_kj_per_mol": 952}

## O=CN(CC1CCC1)CC1CO1

{"ion_formed": "[OH+]=CN(CC1CCC1)CC1CO1", "atom": "O", "proton_affinity_kj_per_mol": 926}

## C=CC(OC=CCN)S(C)(=O)=O

{"ion_formed": "C=CC(OC=CC[NH3+])S(C)(=O)=O", "atom": "N", "proton_affinity_kj_per_mol": 982}

## COC(=O)C(C#N)CCO

{"ion_formed": "COC(=[OH+])C(C#N)CCO", "atom": "O", "proton_affinity_kj_per_mol": 858}
{"ion_formed": "COC(=O)C(C#[NH+])CCO", "atom": "N", "proton_affinity_kj_per_mol": 821}

## CC(C)(C)COC(=O)CC(N)=O

{"ion_formed": "CC(C)(C)COC(=O)CC(N)=[OH+]", "atom": "O", "proton_affinity_kj_per_mol": 907}